Relaxed molecules, calculated positions (Å). Atoms in the order of the SMILES, hydrogens last

C1: at (-2.348, 1.565, 2.997)
C2: at (-2.176, 0.664, 2.021)
C3: at (-0.833, 0.450, 1.398)
O4: at (-0.885, 0.880, 0.043)
C5: at (0.253, 0.727, -0.671)
C6: at (1.411, 0.196, -0.258)
C7: at (2.594, 0.083, -1.122)
C8: at (2.824, 0.940, -2.204)
C9: at (3.946, 0.785, -3.007)
C10: at (4.871, -0.219, -2.740)
C11: at (4.665, -1.064, -1.656)
C12: at (3.540, -0.913, -0.856)
C13: at (-3.250, -0.178, 1.528)
C14: at (-3.288, -1.141, 0.564)
C15: at (-4.629, -1.636, 0.539)
C16: at (-5.301, -0.935, 1.484)
O17: at (-4.482, -0.044, 2.098)
H18: at (-1.520, 2.170, 3.334)
H19: at (-3.310, 1.709, 3.465)
H20: at (-0.560, -0.610, 1.427)
H21: at (-0.071, 1.020, 1.935)
H22: at (0.117, 1.097, -1.677)
H23: at (1.505, -0.211, 0.739)
H24: at (2.135, 1.750, -2.403)
H25: at (4.106, 1.463, -3.835)
H26: at (5.747, -0.332, -3.362)
H27: at (5.380, -1.844, -1.433)
H28: at (3.384, -1.577, -0.016)
H29: at (-2.466, -1.440, -0.062)
H30: at (-5.035, -2.402, -0.097)
H31: at (-6.319, -0.949, 1.826)

Bonds of each atom but hydrogen, with their lengths:
C1: C2 1.339, H18 1.079, H19 1.079
C2: C1 1.339, C3 1.496, C13 1.451
C3: C2 1.496, O4 1.423, H20 1.095, H21 1.093
O4: C3 1.423, C5 1.352
C5: O4 1.352, C6 1.339, H22 1.080
C6: C5 1.339, C7 1.469, H23 1.081
C7: C6 1.469, C8 1.399, C12 1.399
C8: C7 1.399, C9 1.388, H24 1.082
C9: C8 1.388, C10 1.391, H25 1.082
C10: C9 1.391, C11 1.390, H26 1.080
C11: C10 1.390, C12 1.389, H27 1.081
C12: C7 1.399, C11 1.389, H28 1.082
C13: C2 1.451, C14 1.363, O17 1.364
C14: C13 1.363, C15 1.430, H29 1.076
C15: C14 1.430, C16 1.355, H30 1.075
C16: C15 1.355, O17 1.357, H31 1.074
O17: C13 1.364, C16 1.357

Double bonds: C1=C2, C5=C6
Aromatic bonds: C7:C8, C7:C12, C8:C9, C9:C10, C10:C11, C11:C12, C13:C14, C13:O17, C14:C15, C15:C16, C16:O17

SMILES: C=C(CO/C=C/c1ccccc1)c1ccco1

C1: at (-2.563, -0.435, -2.163)
C2: at (-1.234, -0.406, -1.994)
C3: at (-0.276, 0.072, -3.037)
C4: at (-0.688, -0.868, -0.716)
N5: at (0.565, -0.856, -0.483)
C6: at (0.962, -1.319, 0.839)
N7: at (1.464, -0.222, 1.628)
C8: at (0.592, 0.618, 2.258)
C9: at (1.205, 1.835, 2.902)
O10: at (-0.601, 0.384, 2.320)
H11: at (-3.023, -0.106, -3.085)
H12: at (-3.214, -0.788, -1.375)
H13: at (-0.807, 0.404, -3.926)
H14: at (0.418, -0.722, -3.308)
H15: at (0.327, 0.893, -2.651)
H16: at (-1.409, -1.214, 0.031)
H17: at (0.131, -1.765, 1.388)
H18: at (1.759, -2.050, 0.723)
H19: at (2.392, 0.113, 1.439)
H20: at (2.286, 1.879, 2.792)
H21: at (0.952, 1.829, 3.960)
H22: at (0.759, 2.722, 2.459)

Bonds of each atom but hydrogen, with their lengths:
C1: C2 1.340, H11 1.082, H12 1.081
C2: C1 1.340, C3 1.495, C4 1.465
C3: C2 1.495, H13 1.087, H14 1.089, H15 1.089
C4: C2 1.465, N5 1.275, H16 1.094
N5: C4 1.275, C6 1.456
C6: N5 1.456, N7 1.442, H17 1.091, H18 1.088
N7: C6 1.442, C8 1.365, H19 1.005
C8: N7 1.365, C9 1.507, O10 1.217
C9: C8 1.507, H20 1.087, H21 1.088, H22 1.087
O10: C8 1.217

Double bonds: C1=C2, C4=N5, C8=O10

SMILES: C=C(C)/C=N/CNC(C)=O

C1: at (2.163, -0.223, -0.203)
C2: at (1.104, 0.655, 0.440)
N3: at (-0.240, 0.114, 0.309)
O4: at (-0.660, 0.053, -1.025)
C5: at (-1.759, 0.935, -1.209)
C6: at (-0.593, -0.956, 1.090)
O7: at (-0.044, -1.240, 2.129)
O8: at (-1.672, -1.604, 0.613)
H9: at (1.940, -0.382, -1.256)
H10: at (2.211, -1.188, 0.299)
H11: at (3.141, 0.253, -0.124)
H12: at (1.284, 0.774, 1.504)
H13: at (1.082, 1.643, -0.017)
H14: at (-2.000, 0.881, -2.267)
H15: at (-2.613, 0.609, -0.616)
H16: at (-1.483, 1.954, -0.939)
H17: at (-1.862, -2.281, 1.271)

Bonds of each atom but hydrogen, with their lengths:
C1: C2 1.518, H9 1.088, H10 1.089, H11 1.091
C2: C1 1.518, N3 1.455, H12 1.086, H13 1.089
N3: C2 1.455, O4 1.400, C6 1.371
O4: N3 1.400, C5 1.421
C5: O4 1.421, H14 1.086, H15 1.090, H16 1.090
C6: N3 1.371, O7 1.209, O8 1.346
O7: C6 1.209
O8: C6 1.346, H17 0.963

Double bond: C6=O7

SMILES: CCN(OC)C(=O)O

C1: at (-2.491, -3.827, -0.099)
C2: at (-2.053, -2.734, -1.040)
O3: at (-2.848, -2.115, -1.729)
N4: at (-0.713, -2.499, -1.091)
C5: at (-0.200, -1.389, -1.852)
N6: at (-0.322, -0.112, -1.173)
C7: at (-1.319, 0.844, -1.629)
C8: at (0.488, 0.071, -0.097)
O9: at (1.233, -0.827, 0.282)
C10: at (0.412, 1.411, 0.608)
C11: at (1.570, 1.651, 1.568)
C12: at (2.880, 1.828, 0.811)
C13: at (1.280, 2.871, 2.433)
H14: at (-3.219, -3.413, 0.596)
H15: at (-2.988, -4.602, -0.679)
H16: at (-1.666, -4.266, 0.456)
H17: at (-0.124, -2.844, -0.353)
H18: at (0.851, -1.583, -2.051)
H19: at (-0.755, -1.329, -2.782)
H20: at (-1.746, 1.384, -0.789)
H21: at (-0.899, 1.564, -2.333)
H22: at (-2.121, 0.289, -2.110)
H23: at (0.367, 2.217, -0.129)
H24: at (-0.538, 1.442, 1.152)
H25: at (1.658, 0.771, 2.208)
H26: at (2.821, 2.698, 0.152)
H27: at (3.706, 1.990, 1.501)
H28: at (3.106, 0.950, 0.210)
H29: at (2.097, 3.055, 3.131)
H30: at (1.164, 3.764, 1.816)
H31: at (0.364, 2.743, 3.011)

Bonds of each atom but hydrogen, with their lengths:
C1: C2 1.507, H14 1.088, H15 1.088, H16 1.087
C2: C1 1.507, O3 1.221, N4 1.361
O3: C2 1.221
N4: C2 1.361, C5 1.440, H17 1.005
C5: N4 1.440, N6 1.451, H18 1.087, H19 1.085
N6: C5 1.451, C7 1.455, C8 1.359
C7: N6 1.455, H20 1.086, H21 1.091, H22 1.087
C8: N6 1.359, O9 1.227, C10 1.516
O9: C8 1.227
C10: C8 1.516, C11 1.523, H23 1.093, H24 1.095
C11: C10 1.523, C12 1.523, C13 1.523, H25 1.092
C12: C11 1.523, H26 1.093, H27 1.088, H28 1.088
C13: C11 1.523, H29 1.090, H30 1.092, H31 1.091

Double bonds: C2=O3, C8=O9

SMILES: CC(=O)NCN(C)C(=O)CC(C)C

O1: at (0.054, 2.829, -2.166)
B2: at (0.896, 1.751, -2.178)
O3: at (1.820, 1.684, -3.176)
C4: at (0.855, 0.598, -1.123)
C5: at (1.614, -0.561, -1.328)
C6: at (1.586, -1.598, -0.405)
C7: at (0.806, -1.491, 0.742)
C8: at (0.044, -0.347, 0.982)
C9: at (-0.832, -0.247, 2.200)
Si10: at (-2.514, -1.020, 1.876)
C11: at (0.080, 0.678, 0.038)
H12: at (-0.601, 2.796, -1.470)
H13: at (1.746, 2.429, -3.775)
H14: at (2.224, -0.640, -2.217)
H15: at (2.173, -2.490, -0.572)
H16: at (0.787, -2.302, 1.458)
H17: at (-0.974, 0.796, 2.486)
H18: at (-0.370, -0.754, 3.049)
H19: at (-2.342, -2.441, 1.519)
H20: at (-3.377, -0.920, 3.071)
H21: at (-3.164, -0.318, 0.750)
H22: at (-0.508, 1.568, 0.240)

Bonds of each atom but hydrogen, with their lengths:
O1: B2 1.368, H12 0.956
B2: O1 1.368, O3 1.362, C4 1.563
O3: B2 1.362, H13 0.959
C4: B2 1.563, C5 1.400, C11 1.398
C5: C4 1.400, C6 1.389, H14 1.081
C6: C5 1.389, C7 1.391, H15 1.081
C7: C6 1.391, C8 1.395, H16 1.082
C8: C7 1.395, C9 1.504, C11 1.394
C9: C8 1.504, Si10 1.879, H17 1.091, H18 1.091
Si10: C9 1.879, H19 1.475, H20 1.477, H21 1.478
C11: C4 1.398, C8 1.394, H22 1.086

Aromatic bonds: C4:C5, C4:C11, C5:C6, C6:C7, C7:C8, C8:C11

SMILES: OB(O)c1cccc(C[SiH3])c1

N1: at (3.441, -0.476, -0.945)
C2: at (3.422, 0.807, -1.328)
O3: at (4.403, 1.467, -1.629)
C4: at (2.032, 1.468, -1.378)
O5: at (2.165, 2.718, -1.997)
C6: at (1.497, 1.660, 0.012)
C7: at (0.606, 0.905, 0.669)
C8: at (0.013, -0.336, 0.130)
O9: at (0.634, -1.061, -0.639)
C10: at (-1.364, -0.704, 0.552)
C11: at (-1.811, -2.004, 0.300)
C12: at (-3.089, -2.394, 0.666)
C13: at (-3.912, -1.459, 1.273)
F14: at (-5.149, -1.828, 1.627)
C15: at (-3.510, -0.160, 1.525)
C16: at (-2.221, 0.211, 1.164)
H17: at (4.321, -0.958, -0.920)
H18: at (2.568, -0.959, -0.785)
H19: at (1.370, 0.824, -1.960)
H20: at (3.122, 2.831, -2.118)
H21: at (1.869, 2.559, 0.491)
H22: at (0.280, 1.223, 1.649)
H23: at (-1.140, -2.698, -0.183)
H24: at (-3.453, -3.395, 0.490)
H25: at (-4.194, 0.533, 1.989)
H26: at (-1.898, 1.227, 1.342)

Bonds of each atom but hydrogen, with their lengths:
N1: C2 1.339, H17 1.004, H18 1.010
C2: N1 1.339, O3 1.220, C4 1.540
O3: C2 1.220
C4: C2 1.540, O5 1.401, C6 1.502, H19 1.092
O5: C4 1.401, H20 0.971
C6: C4 1.502, C7 1.340, H21 1.084
C7: C6 1.340, C8 1.477, H22 1.081
C8: C7 1.477, O9 1.226, C10 1.486
O9: C8 1.226
C10: C8 1.486, C11 1.398, C16 1.395
C11: C10 1.398, C12 1.385, H23 1.079
C12: C11 1.385, C13 1.386, H24 1.080
C13: C12 1.386, F14 1.339, C15 1.383
F14: C13 1.339
C15: C13 1.383, C16 1.389, H25 1.079
C16: C10 1.395, C15 1.389, H26 1.081

Double bonds: C2=O3, C6=C7, C8=O9
Aromatic bonds: C10:C11, C10:C16, C11:C12, C12:C13, C13:C15, C15:C16

SMILES: NC(=O)[C@H](O)/C=C\C(=O)c1ccc(F)cc1

Br1: at (-1.636, 0.007, -2.812)
C2: at (-0.242, -0.685, -1.618)
C3: at (0.900, 0.308, -1.508)
C4: at (0.520, 1.618, -0.815)
C5: at (0.027, 1.387, 0.588)
C6: at (-1.333, 1.445, 0.892)
C7: at (-1.787, 1.172, 2.179)
C8: at (-0.884, 0.835, 3.181)
C9: at (0.476, 0.776, 2.890)
C10: at (0.924, 1.049, 1.603)
C11: at (0.211, -2.009, -2.142)
C12: at (0.577, -3.070, -1.202)
O13: at (-0.658, -3.109, -1.920)
H14: at (-0.747, -0.823, -0.665)
H15: at (1.298, 0.512, -2.504)
H16: at (1.691, -0.182, -0.933)
H17: at (-0.247, 2.128, -1.399)
H18: at (1.398, 2.265, -0.796)
H19: at (-2.039, 1.700, 0.111)
H20: at (-2.844, 1.222, 2.397)
H21: at (-1.235, 0.624, 4.180)
H22: at (1.185, 0.521, 3.664)
H23: at (1.984, 1.008, 1.384)
H24: at (0.678, -1.995, -3.122)
H25: at (1.304, -3.816, -1.495)
H26: at (0.479, -2.886, -0.138)

Bonds of each atom but hydrogen, with their lengths:
Br1: C2 1.962
C2: Br1 1.962, C3 1.517, C11 1.494, H14 1.087
C3: C2 1.517, C4 1.530, H15 1.092, H16 1.094
C4: C3 1.530, C5 1.505, H17 1.091, H18 1.091
C5: C4 1.505, C6 1.395, C10 1.396
C6: C5 1.395, C7 1.392, H19 1.083
C7: C6 1.392, C8 1.390, H20 1.080
C8: C7 1.390, C9 1.392, H21 1.080
C9: C8 1.392, C10 1.390, H22 1.080
C10: C5 1.396, C9 1.390, H23 1.083
C11: C2 1.494, C12 1.464, O13 1.419, H24 1.086
C12: C11 1.464, O13 1.429, H25 1.082, H26 1.084
O13: C11 1.419, C12 1.429

Aromatic bonds: C5:C6, C5:C10, C6:C7, C7:C8, C8:C9, C9:C10

SMILES: Br[C@H](CCc1ccccc1)[C@H]1CO1

N1: at (0.836, 1.405, 2.023)
C2: at (-0.514, 1.484, 1.524)
S3: at (-1.605, 0.054, 1.834)
C4: at (-0.684, -1.227, 0.937)
C5: at (-0.346, -0.862, -0.468)
C6: at (0.899, -0.826, -1.036)
C7: at (0.879, -0.432, -2.403)
C8: at (-0.386, -0.173, -2.843)
S9: at (-1.551, -0.396, -1.606)
H10: at (1.374, 0.733, 1.494)
H11: at (0.848, 1.121, 2.993)
H12: at (-1.036, 2.316, 1.991)
H13: at (-0.483, 1.661, 0.450)
H14: at (0.237, -1.462, 1.469)
H15: at (-1.323, -2.109, 0.982)
H16: at (1.796, -1.087, -0.492)
H17: at (1.757, -0.343, -3.023)
H18: at (-0.696, 0.145, -3.824)

Bonds of each atom but hydrogen, with their lengths:
N1: C2 1.441, H10 1.010, H11 1.011
C2: N1 1.441, S3 1.825, H12 1.088, H13 1.089
S3: C2 1.825, C4 1.815
C4: S3 1.815, C5 1.490, H14 1.089, H15 1.090
C5: C4 1.490, C6 1.369, S9 1.722
C6: C5 1.369, C7 1.423, H16 1.081
C7: C6 1.423, C8 1.364, H17 1.079
C8: C7 1.364, S9 1.714, H18 1.077
S9: C5 1.722, C8 1.714

Aromatic bonds: C5:C6, C5:S9, C6:C7, C7:C8, C8:S9

SMILES: NCSCc1cccs1